Geometry, computed (isolated molecules, Å, at the energy minimum)

31
C9H18O3S
C -0.691 0.179 0.513
H 1.029 -2.745 -0.104
H 1.839 0.433 1.651
H 2.008 -0.701 -1.155
C 1.787 0.550 0.565
C 0.232 2.463 0.942
C 0.889 -1.761 0.348
H -3.305 -2.693 0.884
H 2.583 1.228 0.259
C 0.443 1.158 0.186
O 3.263 -1.278 0.392
H 0.991 3.188 0.649
H 0.314 2.288 2.013
O -1.392 -2.148 0.598
H -0.922 -2.592 -1.880
H -1.487 1.737 -1.596
H -0.336 2.070 -2.893
H 0.926 -1.882 1.433
C -0.496 -1.244 -0.014
O 0.539 1.382 -1.223
H -0.754 0.091 1.602
H -3.074 -1.576 -0.480
H -3.006 -0.975 1.195
C -2.768 -1.814 0.540
H -0.457 3.186 -1.521
S -0.738 -1.265 -1.850
H -0.752 2.888 0.748
C -0.495 2.137 -1.820
H 3.476 -2.080 -0.087
H -1.643 0.587 0.170
C 1.999 -0.809 -0.069

Structure: CO[C@]1(C)C[C@@H](O)C[C@@](S)(OC)C1

38
C13H19NO4S
H 0.547 -1.416 2.075
H 1.361 3.478 -0.787
H 1.900 2.405 -2.092
N -2.136 -0.831 0.845
H 0.729 -1.956 0.390
C -1.963 -2.538 -0.867
C 0.977 2.541 1.701
C -2.084 -2.948 -2.189
S -1.255 0.475 1.326
C 0.361 0.196 0.640
C -2.630 -0.303 -1.496
C 2.448 -0.900 1.217
H 3.457 0.982 1.727
H -3.026 -0.010 -3.575
H 0.222 3.089 1.145
C 0.946 -1.154 1.092
H -1.875 -3.977 -2.447
C -2.456 -2.039 -3.172
H 0.549 2.278 2.666
H 1.843 3.183 1.863
C 1.440 1.289 0.980
C 1.382 2.447 -1.139
H -2.006 -1.597 1.491
H 2.967 -0.160 -0.490
H 0.188 0.204 -0.436
C -2.236 -1.216 -0.519
C -2.724 -0.721 -2.819
H -2.542 -2.356 -4.201
O 3.111 -0.995 -0.030
H -2.860 0.713 -1.215
O -1.800 1.633 0.694
H -1.657 -3.242 -0.104
H 2.159 0.481 2.833
O 2.109 1.616 -0.249
O -1.199 0.369 2.750
C 2.478 0.510 1.790
H 2.921 -1.630 1.872
H 0.353 2.102 -1.272

Structure: CO[C@]1(C)C[C@H](O)C[C@H]1S(=O)(=O)Nc1ccccc1

38
C13H19NO4S
C 1.972 -1.496 0.596
O 2.291 1.483 1.118
H 0.122 3.990 -4.038
H -0.880 -1.398 -1.655
O 0.627 0.544 2.698
H -1.861 1.592 -1.086
H 1.287 -4.550 1.346
C 1.030 3.345 -0.832
H -3.462 -0.257 1.274
C 0.848 -0.495 0.286
H 1.846 -2.657 2.439
H 1.915 4.487 -2.406
S 1.004 0.922 1.374
C -1.047 2.240 -1.381
H -3.127 -1.727 0.347
O 1.553 -3.832 0.769
H -1.783 2.556 -3.367
C 0.076 3.580 -3.040
H -0.265 -1.686 2.556
C 1.356 -2.603 1.467
C -0.994 2.776 -2.662
C -0.449 -1.314 0.453
H 0.166 -2.714 -1.074
H 2.821 -1.010 1.070
C -2.740 -1.052 1.112
O -1.538 -0.427 0.706
H 0.934 -0.069 -0.715
C -0.125 -2.241 1.630
H 2.329 -1.951 -0.326
H -1.552 -2.755 -0.730
H 1.803 3.564 -0.112
H -0.747 -3.136 1.646
C -0.036 2.527 -0.465
H -1.031 1.595 1.053
N -0.124 2.006 0.860
H -2.609 -1.602 2.045
C -0.694 -2.092 -0.835
C 1.084 3.857 -2.122

Structure: CO[C@]1(C)C[C@@H](O)C[C@@H]1S(=O)(=O)Nc1ccccc1

32
C9H19NO3
O 2.059 -1.133 0.524
H 3.146 -2.805 0.258
H 2.269 1.995 -0.678
H 2.714 -1.979 -1.255
H -0.705 1.520 -2.276
H -3.421 -1.851 0.914
C -0.950 2.057 -1.357
H 0.467 1.614 0.954
H -3.529 -0.470 -0.194
H 3.238 1.236 0.599
H 3.999 -1.325 -0.211
H -2.500 -1.863 -0.584
H -1.654 2.853 -1.585
C -0.850 0.106 0.089
C -2.228 0.138 2.071
C -0.300 -0.761 -1.054
H 0.517 0.045 1.779
H -0.229 -1.797 -0.717
H -2.899 0.945 1.759
H -2.769 -0.528 2.741
N -1.732 -0.643 0.945
O 0.989 -0.233 -1.334
H -1.399 0.573 2.623
C -2.856 -1.227 0.224
C 0.441 0.535 0.814
H -0.032 2.501 -0.965
C 1.586 0.055 -0.082
H 3.381 0.692 -1.084
C 2.693 1.057 -0.325
H -0.894 -0.700 -1.962
O -1.587 1.231 -0.407
C 3.035 -1.837 -0.223

Structure: CO[C@]1(C)C[C@](OC)(N(C)C)CO1